Computed reaction enthalpies from bond strengths (gas phase, 298.15 K, bond dissociation enthalpies in kJ/mol, from a machine-learned potential, ±2 kJ/mol)

N#CCCC(CN)CC(=O)O + ammonia (N) → NCC(CN)CC(=O)O + acetonitrile (CC#N); broken C-C in N#CCCC(CN)CC(=O)O 347.9, N-H in ammonia (N) 448.6; formed C-N in NCC(CN)CC(=O)O 361.5, C-H in acetonitrile (CC#N) 403.1; ΔH 796.5 - 764.6 = 31.9 kJ/mol

Fc1cnsc1 + methane (C) → fluoromethane (CF) + c1cnsc1; broken F-C in Fc1cnsc1 521.0, C-H in methane (C) 438.0; formed F-C in fluoromethane (CF) 461.5, C-H in c1cnsc1 488.1; ΔH 959.0 - 949.6 = 9.4 kJ/mol

CC(=O)c1ncc([N+](=O)[O-])cn1 + ammonia (N) → acetamide (CC(N)=O) + O=[N+]([O-])c1cncnc1; broken C-C in CC(=O)c1ncc([N+](=O)[O-])cn1 381.3, N-H in ammonia (N) 448.6; formed C-N in acetamide (CC(N)=O) 410.2, C-H in O=[N+]([O-])c1cncnc1 461.0; ΔH 829.9 - 871.2 = -41.3 kJ/mol

COc1cc(OC(C)=O)c(C=O)o1 + hydrogen chloride (Cl) → CC(=O)Oc1cc(OCCl)oc1C=O + hydrogen ([H][H]); broken C-H in COc1cc(OC(C)=O)c(C=O)o1 417.4, Cl-H in hydrogen chloride (Cl) 431.1; formed C-Cl in CC(=O)Oc1cc(OCCl)oc1C=O 346.0, H-H in hydrogen ([H][H]) 435.4; ΔH 848.5 - 781.4 = 67.1 kJ/mol

CC(=O)Oc1ccc(C2CC2)nn1 + hydrogen bromide (Br) → bromocyclopropane (BrC1CC1) + CC(=O)Oc1cccnn1; broken C-C in CC(=O)Oc1ccc(C2CC2)nn1 472.6, Br-H in hydrogen bromide (Br) 364.7; formed C-Br in bromocyclopropane (BrC1CC1) 324.3, C-H in CC(=O)Oc1cccnn1 459.0; ΔH 837.3 - 783.3 = 54.0 kJ/mol